## Calculated proton affinities of Fc1ccc(C2CC2)nc1 (isolated molecules, 298.15 K, from a machine-learned potential, ±0.5 kcal/mol)

{"ion_formed": "Fc1ccc(C2CC2)[nH+]c1", "atom": "N", "proton_affinity_kcal_per_mol": 221.4}